**Conformers (computed, isolated molecules, atoms numbered as in the SMILES, hydrogens last, ±0.4 kJ/mol)**

**C#CC[C@H](O)CC(=O)CC(C)C**

conformer: shape, energy above the lowest (kJ/mol)
1: C2-C3-C4-O5 -178°; C3-C4-O5-H17 -72°; C3-C4-C6-C7 62°; C4-C6-C7-O8 24°; C6-C7-C9-C10 78°; hydrogen bond O5-H···O8 2.02 Å, 0.00
2: C2-C3-C4-O5 -177°; C3-C4-O5-H17 177°; C3-C4-C6-C7 -180°; C4-C6-C7-O8 -10°; C6-C7-C9-C10 -77°; hydrogen bond O5-H···O8 2.06 Å, 0.15

**C#CC[C@H](O)CC(=O)C[C@H]1CO1**

1: C2-C3-C4-O5 -176°; C3-C4-O5-H17 176°; C3-C4-C6-C7 179°; C4-C6-C7-O8 -7°; C6-C7-C9-C10 -96°; hydrogen bond O5-H···O8 2.09 Å, 0.00
2: C2-C3-C4-O5 -177°; C3-C4-O5-H17 176°; C3-C4-C6-C7 -180°; C4-C6-C7-O8 -9°; C6-C7-C9-C10 174°; hydrogen bond O5-H···O8 2.08 Å, 0.82
3: C2-C3-C4-O5 67°; C3-C4-O5-H17 176°; C3-C4-C6-C7 -177°; C4-C6-C7-O8 -12°; C6-C7-C9-C10 -95°; hydrogen bond O5-H···O8 2.07 Å, 3.69
4: C2-C3-C4-O5 -57°; C3-C4-O5-H17 53°; C3-C4-C6-C7 -69°; C4-C6-C7-O8 -13°; C6-C7-C9-C10 -96°, 5.21
5: C2-C3-C4-O5 67°; C3-C4-O5-H17 176°; C3-C4-C6-C7 -178°; C4-C6-C7-O8 -9°; C6-C7-C9-C10 177°; hydrogen bond O5-H···O8 2.07 Å, 6.36

**C#CC[C@H](O)CC(=O)CCF**

1: C2-C3-C4-O5 -176°; C3-C4-O5-H16 175°; C3-C4-C6-C7 -179°; C4-C6-C7-O8 -8°; C6-C7-C9-C10 176°; hydrogen bond O5-H···O8 2.10 Å, 0.00
2: C2-C3-C4-O5 -177°; C3-C4-O5-H16 175°; C3-C4-C6-C7 178°; C4-C6-C7-O8 -4°; C6-C7-C9-C10 -115°; hydrogen bond O5-H···O8 2.10 Å, 0.63
3: C2-C3-C4-O5 -174°; C3-C4-O5-H16 -67°; C3-C4-C6-C7 69°; C4-C6-C7-O8 5°; C6-C7-C9-C10 154°; hydrogen bond O5-H···O8 2.07 Å, 4.65
4: C2-C3-C4-O5 -57°; C3-C4-O5-H16 52°; C3-C4-C6-C7 -70°; C4-C6-C7-O8 -2°; C6-C7-C9-C10 -120°, 6.96
5: C2-C3-C4-O5 -57°; C3-C4-O5-H16 53°; C3-C4-C6-C7 -70°; C4-C6-C7-O8 1°; C6-C7-C9-C10 178°, 7.76

**C#CC[C@H](O)CC(=O)CO**

1: C2-C3-C4-O5 -177°; C3-C4-O5-H15 176°; C3-C4-C6-C7 -179°; C4-C6-C7-O8 -11°; C6-C7-C9-O10 176°; hydrogen bond O5-H···O8 2.11 Å; hydrogen bond O10-H···O8 2.04 Å, 0.00
2: C2-C3-C4-O5 -180°; C3-C4-O5-H15 -73°; C3-C4-C6-C7 60°; C4-C6-C7-O8 31°; C6-C7-C9-O10 -175°; hydrogen bond O5-H···O8 2.07 Å; hydrogen bond O10-H···O8 2.05 Å, 2.44
3: C2-C3-C4-O5 -177°; C3-C4-O5-H15 -72°; C3-C4-C6-C7 62°; C4-C6-C7-O8 27°; C6-C7-C9-O10 -175°; hydrogen bond O5-H···O8 2.06 Å; hydrogen bond O10-H···O8 2.04 Å, 2.50
4: C2-C3-C4-O5 61°; C3-C4-O5-H15 -52°; C3-C4-C6-C7 -68°; C4-C6-C7-O8 -7°; C6-C7-C9-O10 177°; hydrogen bond O10-H···O8 2.03 Å, 6.46
5: C2-C3-C4-O5 -57°; C3-C4-O5-H15 53°; C3-C4-C6-C7 -70°; C4-C6-C7-O8 0°; C6-C7-C9-O10 180°; hydrogen bond O10-H···O8 2.02 Å, 6.93

**C#CC[C@H](O)CC(=O)Cc1cccs1**

1: C2-C3-C4-O5 -178°; C3-C4-O5-H19 -71°; C3-C4-C6-C7 62°; C4-C6-C7-O8 21°; C6-C7-C9-C10 -52°; hydrogen bond O5-H···O8 2.05 Å, 0.00
2: C2-C3-C4-O5 63°; C3-C4-O5-H19 -54°; C3-C4-C6-C7 -63°; C4-C6-C7-O8 -21°; C6-C7-C9-C10 -73°, 1.52
3: C2-C3-C4-O5 -179°; C3-C4-O5-H19 -72°; C3-C4-C6-C7 60°; C4-C6-C7-O8 26°; C6-C7-C9-C10 -173°; hydrogen bond O5-H···O8 2.05 Å, 3.20
4: C2-C3-C4-O5 -179°; C3-C4-O5-H19 -72°; C3-C4-C6-C7 61°; C4-C6-C7-O8 26°; C6-C7-C9-C10 -172°; hydrogen bond O5-H···O8 2.04 Å, 3.21
5: C2-C3-C4-O5 -178°; C3-C4-O5-H19 -72°; C3-C4-C6-C7 62°; C4-C6-C7-O8 26°; C6-C7-C9-C10 -170°; hydrogen bond O5-H···O8 2.03 Å, 3.21